Bond lengths and angles of COC(=O)[C@H](S[C@H]1COC[C@H](B(O)O)C1)c1ccnnc1, calculated (gas phase, atoms numbered as in the SMILES, hydrogens last)

| bond | length (Å) |
| --- | --- |
| C1-O2 | 1.435 |
| O2-C3 | 1.336 |
| C3=O4 | 1.206 |
| C3-C5 | 1.511 |
| C5-S6 | 1.840 |
| S6-C7 | 1.813 |
| C7-C8 | 1.522 |
| C8-O9 | 1.417 |
| O9-C10 | 1.420 |
| C10-C11 | 1.527 |
| C11-B12 | 1.585 |
| B12-O13 | 1.364 |
| B12-O14 | 1.366 |
| C11-C15 | 1.533 |
| C5-C16 | 1.503 |
| C16:C17 | 1.379 |
| C17:C18 | 1.396 |
| C18:N19 | 1.327 |
| N19:N20 | 1.338 |
| N20:C21 | 1.325 |
| C15-C7 | 1.526 |
| C21:C16 | 1.403 |

| angle | value (degrees) |
| --- | --- |
| C1-O2-C3 | 114.5 |
| O2-C3-O4 | 123.8 |
| O2-C3-C5 | 110.3 |
| O4-C3-C5 | 125.9 |
| C3-C5-S6 | 108.5 |
| C3-C5-C16 | 115.9 |
| S6-C5-C16 | 111.6 |
| C5-S6-C7 | 103.0 |
| S6-C7-C8 | 113.7 |
| S6-C7-C15 | 109.3 |
| C8-C7-C15 | 110.1 |
| C7-C8-O9 | 109.7 |
| C8-O9-C10 | 111.7 |
| O9-C10-C11 | 111.3 |